Calculated electron affinities of radicals (gas phase, 298.15 K, machine-learned potential, ±0.02 eV)

radical: anion; electron affinity (eV)
- [NH]CNC(=O)OCC=O: [NH-]CNC(=O)OCC=O; 1.686
- NC[N]C(=O)OCC=O: NC[N-]C(=O)OCC=O; 3.246
- NCNC(=O)O[CH]C=O: NCNC(=O)O[CH-]C=O; 2.468
- [O]c1nnc(C=O)s1: O=Cc1nnc([O-])s1; 3.793